Calculated interaction energies (gas phase, molecules kept rigid in the shapes that they have in contact, zero with the same shapes far apart, ±0.4 kJ/mol):

CC(=O)[C@@H](C)F and COC (dimethyl ether), C···O

| distance (Å) | energy (kJ/mol) |
| --- | --- |
| 2.40 | -10 |
| 2.60 | -20 |
| 2.80 | -22 |
| 3.00 | -21 |
| 3.20 | -18 |
| 3.50 | -14 |
| 3.80 | -10 |
| 4.30 | -6 |
| 4.80 | -3 |
| 5.80 | -1 |
| 6.80 | -1 |
| 8.80 | 0 |

NCS and c1ccsc1 (thiophene), S···S

| distance (Å) | energy (kJ/mol) |
| --- | --- |
| 3.50 | -10 |
| 3.70 | -16 |
| 3.90 | -17 |
| 4.10 | -16 |
| 4.30 | -14 |
| 4.60 | -11 |
| 4.90 | -9 |
| 5.40 | -6 |
| 5.90 | -4 |
| 6.90 | -2 |
| 7.90 | -1 |
| 9.90 | 0 |